Reaction energies, calculated (isolated molecules, 298.15 K, machine-learned potential, ±0.6 kcal/mol):

reaction: ΔH (kcal/mol); ΔG (kcal/mol)
C#Cc1ccc(SC)o1 + hydrogen peroxide, OO → C#Cc1ccc(S(C)=O)o1 + water, O: -47.1; -45.5